Bonds broken and formed, computed (isolated molecules, 298.15 K, bond dissociation enthalpies in kJ/mol, machine-learned potential, ±1.9 kJ/mol)

C#CC=CCC#C + C → C#CC + C#CCC=C: ΔH 23.8 kJ/mol
  broken: C-C in C#CC=CCC#C 582.7, C-H in C 438.0
  formed: C-C in C#CC 528.0, C-H in C#CCC=C 468.9

C#CC=CCCl + Cl → C#CC=CC(Cl)Cl + [H][H]: ΔH 74.5 kJ/mol
  broken: C-H in C#CC=CCCl 335.9, Cl-H in Cl 431.1
  formed: C-Cl in C#CC=CC(Cl)Cl 257.1, H-H in [H][H] 435.4